Calculated bond lengths and angles of O/N=C(\Br)CCCl (gas phase, atoms numbered as in the SMILES, hydrogens last):

bond: length (Å)
O1-N2: 1.384
N2=C3: 1.268
C3-Br4: 1.894
C3-C5: 1.494
C5-C6: 1.517
C6-Cl7: 1.783

angle: value (degrees)
O1-N2-C3: 114.2
N2-C3-Br4: 123.1
N2-C3-C5: 120.0
Br4-C3-C5: 116.8
C3-C5-C6: 113.6
C5-C6-Cl7: 111.3